**Geometry, computed (isolated molecules, Å, at the energy minimum)**

21
C8H4F3N3O2S
N 0.18 2.80 -1.57
S 0.53 2.59 -3.16
H 0.10 -2.27 2.84
C -1.61 0.52 1.91
C 2.16 -1.63 -0.42
O -1.18 1.83 0.01
H -0.64 0.67 -4.20
H -1.80 -0.81 3.59
H -2.42 1.18 2.17
C 0.44 -1.05 1.11
N 0.14 -0.01 0.36
C -1.26 -0.58 2.68
C -0.87 0.74 0.76
F 1.38 -1.68 -1.49
O 1.48 -1.87 0.73
F 2.78 -0.46 -0.41
N -1.09 0.95 -2.16
C -0.66 1.86 -1.24
F 3.07 -2.58 -0.52
C -0.50 1.23 -3.29
C -0.21 -1.40 2.29

Structure: FC(F)(F)Oc1cccc(Oc2ncsn2)n1

31
C14H13NO3
H -2.66 2.02 -5.16
H 0.40 -2.33 -0.72
O 3.90 -4.56 1.58
C -0.56 -0.12 0.48
H -1.46 -0.72 0.32
H -1.86 2.99 0.70
O 0.27 -0.05 -1.83
C -0.29 0.49 -0.91
H 2.20 -3.86 0.06
C -0.95 1.09 1.33
C 2.54 -2.72 1.84
C 2.20 -1.63 2.62
C -2.80 2.82 -4.45
C -2.12 2.51 -3.19
H -3.86 2.96 -4.29
C 1.19 -0.79 2.18
C 0.90 -2.14 0.21
O 4.12 -3.38 3.38
C -1.72 1.98 0.35
H 0.92 0.06 2.79
C -0.87 1.92 -0.93
C 1.90 -2.99 0.64
H -0.06 1.62 1.67
H -2.40 3.74 -4.89
C 0.53 -1.02 0.97
H -2.70 1.56 0.14
C -1.54 2.26 -2.17
N 3.60 -3.62 2.30
H -1.54 0.81 2.20
H 2.71 -1.46 3.56
H 0.01 2.57 -0.79

Structure: CC#C[C@H]1CC[C@H](c2ccc([N+](=O)[O-])cc2)C1=O

25
C8H16Si
H 2.63 2.72 0.96
C -1.31 -0.99 0.09
H 1.86 1.59 -1.13
H 3.08 0.36 -0.75
C -0.03 -1.35 -1.61
H 0.18 -1.07 -2.65
C -0.14 -0.21 -0.57
H 0.70 -2.09 -1.29
H -3.86 -0.95 1.16
C 2.23 0.92 -0.36
C 0.94 1.25 1.33
Si -2.77 -0.04 0.75
H -1.68 -2.84 -1.19
H 0.23 2.01 1.00
H 1.45 -0.79 0.74
H -3.28 0.84 -0.32
H 3.11 1.15 1.63
C -1.47 -1.77 -1.25
C 1.06 0.12 0.27
H -2.20 -1.30 -1.90
H 0.71 0.97 2.36
H -0.90 -1.66 0.86
C 2.39 1.66 0.99
H -2.39 0.79 1.91
H -0.51 0.70 -1.05

Structure: [SiH3][C@H]1CC[C@@H]1C1CCC1

24
C10H12Br2
H 0.32 2.70 3.23
H 1.32 -1.82 0.07
C 0.78 1.00 -0.41
H -1.24 1.94 3.54
H -0.72 -2.56 -1.17
H 1.68 1.08 -1.00
C -0.24 0.15 -0.83
C -0.09 -0.70 -2.06
C 1.35 -2.40 -0.84
C -0.50 1.66 1.55
H 1.46 2.40 1.07
Br 2.99 -1.90 -1.74
H -2.20 -0.59 -0.35
H -2.42 0.71 1.72
C -1.52 0.80 1.12
C -0.65 2.47 2.80
Br 1.44 -4.26 -0.29
H -0.99 -0.64 -2.68
H -1.15 3.42 2.59
C -1.39 0.06 -0.05
C 0.14 -2.18 -1.72
H 0.74 -0.33 -2.67
C 0.65 1.74 0.76
H 0.24 -2.77 -2.63

Structure: Cc1ccc(CCC(Br)Br)cc1